Electron affinities of radicals, computed (gas phase, 298.15 K, machine-learned potential, ±0.5 kcal/mol)

radical,anion,electron affinity (kcal/mol)
CN(C)C=C[CH]C=O,CN(C)C=C[CH-]C=O,32.3
CN(C)C=C[C](Cl)C=O,CN(C)C=C[C-](Cl)C=O,38.5
CN(C)C=C[C](C=O)CO,CN(C)C=C[C-](C=O)CO,41.2
CN(C)C=CC(C=O)C[O],CN(C)C=CC(C=O)C[O-],53.6